**Geometry and vibrations of O/N=C\[C@H]1CCN[C@H](/C=N/O)O1, C6H11N3O3, calculated (isolated molecules, Å, at the energy minimum)**

Frequencies (harmonic, cm-1): 54, 65, 106, 130, 151, 203, 238, 279, 303, 366, 399, 409, 413, 462, 502, 514, 582, 622, 707, 783, 817, 851, 871, 908, 918, 930, 944, 979, 1003, 1030, 1087, 1126, 1132, 1157, 1198, 1224, 1266, 1275, 1299, 1330, 1350, 1370, 1376, 1388, 1396, 1408, 1436, 1481, 1501, 1508, 1707, 1718, 3036, 3044, 3063, 3070, 3106, 3113, 3133, 3193, 3528, 3844, 3844
Zero-point energy: 491.9 kJ/mol
Entropy at 298.15 K (vibrations below 60 cm^-1 counted as 60): 444.4 J/(mol K)
Rotational constants (GHz): 1.228, 0.667, 0.527

23
O/N=C\[C@H]1CCN[C@H](/C=N/O)O1
N 2.321 -0.868 -0.140
H 2.820 0.539 1.275
C 0.742 -0.201 1.576
H 0.586 1.932 -0.073
H -0.643 2.748 0.881
C -1.304 0.898 -0.048
H 0.085 -0.419 -1.029
H -2.068 -0.762 -3.621
H 0.908 -0.679 2.543
H -2.175 0.810 0.606
H -0.434 1.113 2.536
H -2.118 -2.197 -0.058
N 0.288 1.145 1.828
H 3.692 -1.253 -1.338
O -1.659 -0.562 -2.776
O 3.631 -0.655 -0.589
O -0.203 -1.033 0.929
H -1.630 1.318 -0.999
N -2.219 -1.547 -1.939
C 2.073 -0.137 0.868
C -1.735 -1.471 -0.763
C -0.714 -0.488 -0.287
C -0.246 1.770 0.617